## Proton affinities, computed (gas phase, 298.15 K, from a machine-learned potential, ±0.6 kcal/mol)

### Cc1ccc2ccc(C3CC3)cc2n1

ion formed: atom, proton affinity (kcal/mol)
Cc1ccc2ccc(C3CC3)cc2[nH+]1: N, 235.2

### Cc1ccc2ccc(CN)cc2n1

Cc1ccc2ccc(CN)cc2[nH+]1: N, 235.7
Cc1ccc2ccc(C[NH3+])cc2n1: N, 222.1

### Cc1ccc2ccc(CO)cc2n1

Cc1ccc2ccc(CO)cc2[nH+]1: N, 234.5
Cc1ccc2ccc(C[OH2+])cc2n1: O, 193.0

### Cc1ccc2ccc(Cc3ccccc3)cc2n1

Cc1ccc2ccc(Cc3ccccc3)cc2[nH+]1: N, 235.4

### Cc1ccc2ccc(Cc3ccccc3)nc2c1

Cc1ccc2ccc(Cc3ccccc3)[nH+]c2c1: N, 238.4

### Cc1ccc2ccc(Cl)nc2c1

Cc1ccc2ccc(Cl)[nH+]c2c1: N, 223.8